Electron affinities of radicals (computed, isolated molecules, 298.15 K, from a machine-learned potential, ±0.5 kcal/mol)

radical: anion | electron affinity (kcal/mol)
- COC(=O)[C]1C=CC=C1: COC(=O)[c-]1cccc1 | 57.8
- [CH2]S(=O)(=O)C1C=CC=C1: [CH2-]S(=O)(=O)C1C=CC=C1 | 55.2
- CS(=O)(=O)[C]1C=CC=C1: CS(=O)(=O)[c-]1cccc1 | 67.2